**Computed bonds broken and formed (isolated molecules, 298.15 K, bond dissociation enthalpies in kJ/mol, ±2 kJ/mol)**

O=[N+]([O-])c1ccc(CCl)cc1 + N -> NCCl + O=[N+]([O-])c1ccccc1: ΔH 23.3 kJ/mol
  broken: C-C in O=[N+]([O-])c1ccc(CCl)cc1 421.5, N-H in N 448.6
  formed: C-N in NCCl 372.5, C-H in O=[N+]([O-])c1ccccc1 474.3

O=[N+]([O-])c1ccc(S)cc1 + BrBr -> O=[N+]([O-])c1ccc(S)c(Br)c1 + Br: ΔH -38.2 kJ/mol
  broken: C-H in O=[N+]([O-])c1ccc(S)cc1 475.2, Br-Br in BrBr 192.5
  formed: C-Br in O=[N+]([O-])c1ccc(S)c(Br)c1 341.2, H-Br in Br 364.7